# Bonds broken and formed (calculated, isolated molecules, 298.15 K, bond dissociation enthalpies in kJ/mol, from a machine-learned potential, ±2 kJ/mol)

CCc1ncc(C(=O)O)cn1 + methane, C → CCc1ncc(C)cn1 + formic acid, O=CO: ΔH 34 kJ/mol
  broken: C-C in CCc1ncc(C(=O)O)cn1 449, C-H in methane, C 438
  formed: C-C in CCc1ncc(C)cn1 441, C-H in formic acid, O=CO 412